Bond dissociation enthalpies of CCC1CC(c2ccccc2)C(=O)O1 (computed, gas phase, 298.15 K, machine-learned potential, ±0.6 kcal/mol)

bond  radicals formed                                      bond dissociation enthalpy (kcal/mol)
C-C   methyl radical ([CH3]) + [CH2]C1CC(c2ccccc2)C(=O)O1  91.2
C-C   ethyl radical ([CH2]C) + O=C1O[CH]CC1c1ccccc1        89.5
C-C   CCC1C[CH]C(=O)O1 + phenyl radical ([c]1ccccc1)       96.9
C-H   [CH2]CC1CC(c2ccccc2)C(=O)O1 + hydrogen atom ([H])    101.9
C-H   C[CH]C1CC(c2ccccc2)C(=O)O1 + hydrogen atom ([H])     99.8
C-H   CC[C]1CC(c2ccccc2)C(=O)O1 + hydrogen atom ([H])      96.5
C-H   CCC1[CH]C(c2ccccc2)C(=O)O1 + hydrogen atom ([H])     99.3
C-H   CCC1C[C](c2ccccc2)C(=O)O1 + hydrogen atom ([H])      82.0
C-H   CCC1CC(c2[c]cccc2)C(=O)O1 + hydrogen atom ([H])      112.3
C-H   CCC1CC(c2c[c]ccc2)C(=O)O1 + hydrogen atom ([H])      112.7
C-H   CCC1CC(c2cc[c]cc2)C(=O)O1 + hydrogen atom ([H])      113.0